# Bond lengths and angles of C[S@@](=O)[C@@H](Br)CCS, calculated (gas phase, atoms numbered as in the SMILES, hydrogens last)

| bond | length (Å) |
| --- | --- |
| C1-S2 | 1.795 |
| S2=O3 | 1.483 |
| S2-C4 | 1.825 |
| C4-Br5 | 1.942 |
| C4-C6 | 1.512 |
| C6-C7 | 1.522 |
| C7-S8 | 1.814 |

| angle | value (degrees) |
| --- | --- |
| C1-S2-O3 | 106.1 |
| C1-S2-C4 | 96.9 |
| O3-S2-C4 | 104.7 |
| S2-C4-Br5 | 108.3 |
| S2-C4-C6 | 109.1 |
| Br5-C4-C6 | 111.6 |
| C4-C6-C7 | 113.8 |
| C6-C7-S8 | 114.3 |